## Deprotonation enthalpies of C=CCN(C)C(=O)CC(=O)O, calculated (gas phase, 298.15 K, machine-learned potential, ±0.02 eV)

{"ion_formed": "C=CCN(C)C(=O)CC(=O)[O-]", "atom": "O", "deprotonation_enthalpy_ev": 14.649}
{"ion_formed": "C=CCN(C)C(=O)[CH-]C(=O)O", "atom": "C", "deprotonation_enthalpy_ev": 14.742}